Calculated conformers of C=CO[C@H](/C=C/S)OC(C)=O (gas phase, atoms numbered as in the SMILES, hydrogens last, ±0.4 kJ/mol)

| conformer | shape | relative energy (kJ/mol) |
| --- | --- | --- |
| 1 | C1-C2-O3-C4 -165°; C2-O3-C4-C5 -168°; O3-C4-C5-C6 127°; C5-C6-S7-H18 0°; O3-C4-O8-C9 -103° | 0.0 |
| 2 | C1-C2-O3-C4 -167°; C2-O3-C4-C5 -161°; O3-C4-C5-C6 7°; C5-C6-S7-H18 178°; O3-C4-O8-C9 -98° | 0.8 |
| 3 | C1-C2-O3-C4 -165°; C2-O3-C4-C5 -163°; O3-C4-C5-C6 -126°; C5-C6-S7-H18 0°; O3-C4-O8-C9 -100° | 1.5 |
| 4 | C1-C2-O3-C4 -168°; C2-O3-C4-C5 -167°; O3-C4-C5-C6 1°; C5-C6-S7-H18 0°; O3-C4-O8-C9 -159° | 2.4 |
| 5 | C1-C2-O3-C4 -164°; C2-O3-C4-C5 -162°; O3-C4-C5-C6 -128°; C5-C6-S7-H18 -173°; O3-C4-O8-C9 -100° | 3.0 |